**Calculated geometry (isolated molecules, Å, at the energy minimum)**

16
C7H3FN4O
N -1.223 3.355 -0.196
C 0.527 -0.913 -0.095
N 3.487 -5.049 -0.940
H -1.854 0.811 1.127
F -1.165 -1.751 1.458
N 0.732 0.326 -0.663
C 2.824 -4.114 -0.753
N -1.057 0.417 0.655
C 1.346 -2.038 -0.335
H 0.395 2.862 -1.254
C -0.226 1.099 -0.198
C 2.037 -3.012 -0.529
O -2.160 2.805 0.695
H -2.733 3.552 0.877
C -0.352 2.493 -0.567
C -0.579 -0.843 0.716
SMILES: N#CC#Cc1nc(/C=N\O)[nH]c1F

32
C13H17NO
C -2.138 0.084 0.871
H 0.829 -3.529 -3.657
C -1.282 2.323 0.935
C 0.016 -1.142 1.125
H 0.188 1.610 3.124
H -2.439 3.118 2.626
H 0.535 -3.652 -1.209
C -1.527 2.579 2.390
H -2.245 3.972 0.303
C 1.490 -1.772 -0.826
N -1.331 3.551 0.201
H 2.779 0.258 -3.226
C -0.719 2.154 3.358
C 1.027 -2.795 -1.652
H 2.126 -1.366 1.170
C -0.899 -0.570 0.343
C 2.286 -0.599 -2.789
H -0.767 -0.555 -0.734
H -0.931 2.344 4.399
H 2.482 0.128 -0.779
C 1.275 -1.825 0.660
C 1.820 -1.625 -3.604
C 2.120 -0.674 -1.411
H -3.026 -0.425 0.495
H -2.153 0.037 1.964
H -0.295 1.873 0.800
H -1.199 3.362 -0.784
C 1.191 -2.725 -3.031
H 1.951 -1.571 -4.675
H -0.140 -1.130 2.201
H 1.252 -2.866 0.992
O -2.276 1.426 0.421
SMILES: C=C[C@H](N)OC/C=C/Cc1ccccc1